A molecule relaxed and distorted: calculated positions (Å); atoms in the order of the SMILES, hydrogens last

# C=CO[C@H](/C=C/C#CC)CF

Relaxed:
{"atoms": ["C", "C", "O", "C", "C", "C", "C", "C", "C", "C", "F", "H", "H", "H", "H", "H", "H", "H", "H", "H", "H", "H"],
 "positions": [[2.007, -2.213, 0.188], [1.073, -2.532, -0.707], [0.394, -1.701, -1.54], [0.816, -0.35, -1.599], [0.271, 0.492, -0.483], [-0.66, 0.074, 0.381], [-1.186, 0.895, 1.421], [-1.647, 1.571, 2.31], [-2.2, 2.397, 3.378], [0.328, 0.192, -2.924], [1.03, -0.383, -3.964], [2.458, -3.009, 0.757], [2.323, -1.201, 0.386], [0.75, -3.55, -0.861], [1.91, -0.315, -1.597], [0.659, 1.502, -0.411], [-1.035, -0.939, 0.306], [-1.801, 3.408, 3.328], [-1.955, 1.981, 4.353], [-3.284, 2.453, 3.296], [-0.728, -0.043, -3.05], [0.478, 1.27, -2.967]]}

10500 meV higher:
{"atoms": ["C", "C", "O", "C", "C", "C", "C", "C", "C", "C", "F", "H", "H", "H", "H", "H", "H", "H", "H", "H", "H", "H"],
 "positions": [[1.904, -2.308, 0.119], [1.04, -2.349, -0.553], [0.542, -1.8, -1.558], [0.631, -0.339, -1.594], [0.499, 0.561, -0.52], [-0.519, -0.031, 0.327], [-1.12, 0.847, 1.393], [-1.584, 1.546, 2.366], [-1.983, 2.468, 3.227], [0.276, 0.0, -2.9], [0.884, -0.426, -4.072], [2.353, -3.019, 0.854], [2.268, -1.148, 0.501], [0.665, -3.431, -0.889], [2.024, -0.232, -1.517], [0.71, 1.7, -0.46], [-0.942, -0.99, 0.103], [-1.873, 3.539, 3.326], [-2.017, 2.038, 4.394], [-3.259, 2.311, 3.303], [-0.876, -0.231, -3.051], [0.495, 1.356, -3.11]]}